## Tautomeric equilibria (computed, gas phase, 298.15 K, ±0.4 to 0.8 kcal/mol)

tautomer A: tautomer B | ΔH (A to B) (kcal/mol) | ΔG (A to B) (kcal/mol) | B at equilibrium (%)
- C=C(O)OCC(O)CP(=O)(OC)OC: COP(=O)(CC(O)COC(C)=O)OC | -26.0 | -26.7 | >99
- C=C(O)N1C=CC=CC1: CC(=O)N1C=CC=CC1 | -22.8 | -22.9 | >99
- C=C(O)OCOOC: COOCOC(C)=O | -24.8 | -25.7 | >99
- CC(C)(C)c1cc(=N)nc(C=O)[nH]1: CC(C)(C)c1cc(N)nc(C=O)n1 | -13.6 | -13.8 | >99
- CC(C)(C)c1cc(=N)[nH]c(C=O)n1: CC(C)(C)c1cc(N)nc(C=O)n1 | -9.2 | -9.6 | >99
- C=C(O)c1cccc(C(=O)NCCO)c1: CC(=O)c1cccc(C(=O)NCCO)c1 | -12.0 | -12.4 | >99
- CC(=O)c1cccc(C(O)=NCCO)c1: CC(=O)c1cccc(C(=O)NCCO)c1 | -11.7 | -11.9 | >99
- C=C(O)c1cccc(C(O)=NCCO)c1: CC(=O)c1cccc(C(=O)NCCO)c1 | -24.9 | -25.4 | >99
- CN(CN)C(O)=CC=O: CN(CN)C(=O)CC=O | -1.0 | -1.6 | 94
- CN(CN)C(=O)C=CO: CN(CN)C(=O)CC=O | 3.8 | 3.4 | <1
- N=C1C(C(N)O)=NC2=C1C(OB(O)O)C(=O)C=C2: NC(=O)c1[nH]c2ccc(O)c(OB(O)O)c2c1N | -65.3 | -64.9 | >99
- N=C1C2=C(C=CC(=O)C2OB(O)O)NC1C(N)=O: NC(=O)c1[nH]c2ccc(O)c(OB(O)O)c2c1N | -32.1 | -32.5 | >99
- N=C1C(C(N)O)=Nc2ccc(O)c(OB(O)O)c21: NC(=O)c1[nH]c2ccc(O)c(OB(O)O)c2c1N | -39.6 | -39.7 | >99
- N=C(O)C1NC2=C(C1=N)C(OB(O)O)C(=O)C=C2: NC(=O)c1[nH]c2ccc(O)c(OB(O)O)c2c1N | -46.7 | -47.0 | >99
- C=C(O)Oc1cccc(C(F)(F)F)n1: CC(=O)Oc1cccc(C(F)(F)F)n1 | -20.8 | -21.8 | >99
- C=COC(=CCCC#N)C(=C)O: C=COC(C=CCC#N)C(C)=O | -6.9 | -7.3 | >99
- C=COC(C=CCC#N)=C(C)O: C=COC(C=CCC#N)C(C)=O | -4.0 | -4.0 | >99
- C=COC(C=CCC#N)C(=C)O: C=COC(C=CCC#N)C(C)=O | -12.1 | -12.5 | >99
- C=COC(=CCCC#N)C(C)=O: C=COC(C=CCC#N)C(C)=O | 2.6 | 3.0 | <1
- CC(C)(C)C1CCCC(=CO)N1: CC(C)(C)C1CCCC(C=O)N1 | -5.1 | -4.6 | >99
- CS(=O)(=O)COC=C(N)O: CS(=O)(=O)COCC(N)=O | -24.7 | -24.1 | >99
- CS(=O)(=O)COCC(=N)O: CS(=O)(=O)COCC(N)=O | -12.8 | -12.6 | >99